Conformers, computed (isolated molecules, atoms numbered as in the SMILES, hydrogens last, machine-learned potential, ±0.1 kcal/mol)

O=C(/C=C\[C@@H](O)S)C(F)(F)F

| conformer | shape | ΔE (kcal/mol) |
| --- | --- | --- |
| 1 | O1-C2-C3-C4 -7°; C3-C4-C5-O6 -35°; C4-C5-O6-H15 60°; C4-C5-S7-H16 -56°; O1-C2-C8-F9 -117°; hydrogen bond O6-H···O1 1.83 Å | 0.00 |
| 2 | O1-C2-C3-C4 5°; C3-C4-C5-O6 152°; C4-C5-O6-H15 174°; C4-C5-S7-H16 -61°; O1-C2-C8-F9 0° | 0.03 |
| 3 | O1-C2-C3-C4 10°; C3-C4-C5-O6 154°; C4-C5-O6-H15 178°; C4-C5-S7-H16 87°; O1-C2-C8-F9 -3° | 0.39 |

NC(=O)/C(CF)=N/O

| conformer | shape | ΔE (kcal/mol) |
| --- | --- | --- |
| 1 | H9-N1-C2-O3 -1°; N1-C2-C4-C5 -177°; C2-C4-C5-F6 104°; C4-N7-O8-H13 -179° | 0.00 |
| 2 | H9-N1-C2-O3 3°; N1-C2-C4-C5 180°; C2-C4-C5-F6 154°; C4-N7-O8-H13 10° | 2.01 |

O=C(COC(F)(F)F)OCF

| conformer | shape | ΔE (kcal/mol) |
| --- | --- | --- |
| 1 | O1-C2-C3-O4 7°; C2-C3-O4-C5 94°; C3-O4-C5-F6 67°; O1-C2-O9-C10 5°; C2-O9-C10-F11 85° | 0.00 |
| 2 | O1-C2-C3-O4 0°; C2-C3-O4-C5 -96°; C3-O4-C5-F6 53°; O1-C2-O9-C10 3°; C2-O9-C10-F11 83° | 0.17 |
| 3 | O1-C2-C3-O4 4°; C2-C3-O4-C5 -178°; C3-O4-C5-F6 -60°; O1-C2-O9-C10 6°; C2-O9-C10-F11 85° | 0.28 |
| 4 | O1-C2-C3-O4 -160°; C2-C3-O4-C5 86°; C3-O4-C5-F6 -174°; O1-C2-O9-C10 -1°; C2-O9-C10-F11 -83° | 0.36 |
| 5 | O1-C2-C3-O4 -168°; C2-C3-O4-C5 90°; C3-O4-C5-F6 -172°; O1-C2-O9-C10 5°; C2-O9-C10-F11 82° | 0.72 |

CN[C@@]1(NO)S[C@@H](Br)C[C@@H]1C(=O)OC

| conformer | shape | ΔE (kcal/mol) |
| --- | --- | --- |
| 1 | C1-N2-C3-N4 172°; N2-C3-N4-O5 -51°; C3-N4-O5-H20 -117°; C9-C10-C11-O12 -22°; C10-C11-O13-C14 176° | 0.00 |
| 2 | C1-N2-C3-N4 -59°; N2-C3-N4-O5 -165°; C3-N4-O5-H20 -107°; C9-C10-C11-O12 -163°; C10-C11-O13-C14 179°; hydrogen bond N4-H···O12 2.18 Å | 1.38 |
| 3 | C1-N2-C3-N4 172°; N2-C3-N4-O5 -51°; C3-N4-O5-H20 -121°; C9-C10-C11-O12 157°; C10-C11-O13-C14 180° | 1.91 |
| 4 | C1-N2-C3-N4 -179°; N2-C3-N4-O5 55°; C3-N4-O5-H20 107°; C9-C10-C11-O12 125°; C10-C11-O13-C14 179° | 2.93 |
| 5 | C1-N2-C3-N4 -175°; N2-C3-N4-O5 57°; C3-N4-O5-H20 105°; C9-C10-C11-O12 75°; C10-C11-O13-C14 180° | 3.50 |

CN[C@@]1(NO)S[C@H](Br)C[C@@H]1C(=O)OC

| conformer | shape | ΔE (kcal/mol) |
| --- | --- | --- |
| 1 | C1-N2-C3-N4 -176°; N2-C3-N4-O5 53°; C3-N4-O5-H20 106°; C9-C10-C11-O12 -58°; C10-C11-O13-C14 178°; hydrogen bond N4-H···O12 2.23 Å | 0.00 |
| 2 | C1-N2-C3-N4 -64°; N2-C3-N4-O5 -72°; C3-N4-O5-H20 93°; C9-C10-C11-O12 -111°; C10-C11-O13-C14 -177°; hydrogen bond N4-H···O12 2.07 Å | 1.21 |
| 3 | C1-N2-C3-N4 -179°; N2-C3-N4-O5 -44°; C3-N4-O5-H20 -111°; C9-C10-C11-O12 -30°; C10-C11-O13-C14 175°; hydrogen bond O5-H···O12 2.29 Å | 1.88 |
| 4 | C1-N2-C3-N4 -65°; N2-C3-N4-O5 -67°; C3-N4-O5-H20 94°; C9-C10-C11-O12 -18°; C10-C11-O13-C14 176° | 2.05 |
| 5 | C1-N2-C3-N4 174°; N2-C3-N4-O5 60°; C3-N4-O5-H20 -122°; C9-C10-C11-O12 152°; C10-C11-O13-C14 -176° | 3.30 |

COc1ccc(F)c(OC(F)(F)F)c1NC(=O)c1ccccn1

| conformer | shape | ΔE (kcal/mol) |
| --- | --- | --- |
| 1 | C1-O2-C3-C4 -1°; C6-C8-O9-C10 -89°; C8-O9-C10-F11 60°; C8-C14-N15-C16 57°; C14-N15-C16-O17 -5° | 0.00 |
| 2 | C1-O2-C3-C4 52°; C6-C8-O9-C10 -89°; C8-O9-C10-F11 61°; C8-C14-N15-C16 -124°; C14-N15-C16-O17 -7° | 0.15 |
| 3 | C1-O2-C3-C4 0°; C6-C8-O9-C10 -58°; C8-O9-C10-F11 -141°; C8-C14-N15-C16 -58°; C14-N15-C16-O17 8° | 0.48 |
| 4 | C1-O2-C3-C4 -1°; C6-C8-O9-C10 -109°; C8-O9-C10-F11 12°; C8-C14-N15-C16 59°; C14-N15-C16-O17 -7° | 1.50 |
| 5 | C1-O2-C3-C4 96°; C6-C8-O9-C10 88°; C8-O9-C10-F11 -178°; C8-C14-N15-C16 -59°; C14-N15-C16-O17 5° | 1.59 |